Calculated positions (Å), displacements from the relaxed shape (Å), forces (kJ/mol/Å, ±0.9) and work on the way back, half of force times distance (kJ/mol), a distorted molecule. Atoms in the order of the SMILES, hydrogens last

O=C/C=C/C=C\C=C/c1ccco1:

atom x y z dx dy dz Fx Fy Fz work
O1 0.219 1.165 6.267 0.009 -0.003 -0.003 -32.6 22.8 71.4 0.3
C2 0.487 0.836 5.143 -0.001 0.004 0.006 37.9 -14.7 -99.1 0.3
C3 -0.423 0.993 3.980 -0.008 0.034 -0.016 103.9 -72.3 64.6 2.2
C4 -0.029 0.542 2.773 -0.002 -0.013 0.003 57.0 15.9 12.8 0.1
C5 -0.855 0.630 1.612 0.007 -0.015 0.014 -54.4 -17.8 -155.2 1.1
C6 -0.540 0.271 0.319 -0.017 0.011 -0.025 197.9 -51.2 234.9 4.9
C7 0.753 -0.330 -0.049 0.008 -0.017 -0.009 -96.8 71.0 -12.5 0.9
C8 1.108 -0.696 -1.296 -0.007 0.004 -0.013 145.5 -89.9 11.0 0.8
C9 0.386 -0.695 -2.512 -0.002 -0.042 0.011 62.8 36.7 -113.6 1.5
C10 0.795 -1.053 -3.785 0.019 -0.006 -0.011 -44.1 -29.9 92.6 0.8
C11 -0.323 -0.814 -4.622 -0.003 -0.033 0.024 4.7 38.5 -120.0 2.1
C12 -1.283 -0.226 -3.852 0.010 0.020 0.016 -2.3 -23.0 -20.8 0.4
O13 -0.832 -0.144 -2.565 0.052 0.015 0.011 -135.0 12.8 -16.8 3.5
H14 1.491 0.384 4.931 0.015 -0.012 0.027 -41.9 12.6 -14.8 0.6
H15 -1.397 1.371 4.199 -0.002 -0.011 0.021 -47.6 27.7 -8.7 0.2
H16 1.001 0.157 2.679 0.031 0.016 0.009 -58.2 13.0 6.5 0.8
H17 -1.866 1.020 1.742 -0.017 -0.044 -0.008 27.0 1.3 18.3 0.3
H18 -1.256 0.414 -0.418 0.002 0.021 0.018 -105.9 17.5 -117.1 1.0
H19 1.509 -0.441 0.705 0.023 0.014 -0.031 4.3 -3.8 26.3 0.4
H20 2.115 -1.139 -1.456 0.007 -0.026 -0.053 -69.1 39.7 34.6 1.7
H21 1.741 -1.501 -4.030 0.011 -0.028 -0.003 -0.1 0.0 -7.2 0.0
H22 -0.342 -0.963 -5.713 0.037 -0.003 -0.009 -19.2 5.1 82.9 0.7
H23 -2.299 0.117 -4.069 -0.012 0.009 -0.001 66.2 -11.8 29.9 0.5

Sum of the work: 25.1 kJ/mol. Energy above the relaxed shape: 24.9 kJ/mol